Computed positions (Å), relaxed molecules. Atoms in the order of the SMILES, hydrogens last

Positions:
C1 1.492 0.642 1.370
O2 0.975 -0.219 0.364
C3 -0.288 0.082 -0.122
S4 -0.128 1.659 -1.129
C5 -1.343 0.337 0.942
Br6 -1.482 -1.144 2.187
O7 -0.734 -0.963 -0.890
C8 0.194 -1.471 -1.843
H9 0.934 0.534 2.301
H10 2.517 0.326 1.532
H11 1.478 1.684 1.045
H12 -1.417 1.686 -1.486
H13 -1.112 1.221 1.525
H14 -2.313 0.441 0.469
H15 -0.373 -2.158 -2.462
H16 0.593 -0.663 -2.457
H17 1.007 -1.995 -1.347

Bonds of each atom but hydrogen, with their lengths:
C1: O2 1.421, H9 1.091, H10 1.085, H11 1.092
O2: C1 1.421, C3 1.386
C3: O2 1.386, S4 1.878, C5 1.520, O7 1.371
S4: C3 1.878, H12 1.338
C5: C3 1.520, Br6 1.940, H13 1.084, H14 1.084
Br6: C5 1.940
O7: C3 1.371, C8 1.424
C8: O7 1.424, H15 1.085, H16 1.090, H17 1.087

SMILES: COC(S)(CBr)OC

Positions:
O1 -3.997 -1.183 -0.863
C2 -3.467 -1.932 -0.084
O3 -3.945 -3.154 0.204
C4 -2.203 -1.650 0.683
C5 -1.779 -0.205 0.531
O6 -1.877 0.581 1.443
C7 -1.174 0.186 -0.805
C8 0.250 -0.347 -0.873
O9 0.454 -1.470 -1.290
C10 1.362 0.511 -0.385
C11 1.136 1.671 0.360
C12 2.207 2.427 0.821
C13 3.500 2.022 0.520
Cl14 4.833 2.967 1.077
C15 3.745 0.868 -0.219
C16 2.673 0.113 -0.661
H17 -4.746 -3.269 -0.326
H18 -2.360 -1.878 1.735
H19 -1.427 -2.311 0.291
H20 -1.216 1.266 -0.902
H21 -1.736 -0.289 -1.606
H22 0.131 1.975 0.613
H23 2.044 3.318 1.406
H24 4.762 0.577 -0.438
H25 2.831 -0.792 -1.230

Bonds of each atom but hydrogen, with their lengths:
O1: C2 1.204
C2: O1 1.204, O3 1.343, C4 1.505
O3: C2 1.343, H17 0.967
C4: C2 1.505, C5 1.514, H18 1.088, H19 1.092
C5: C4 1.514, O6 1.208, C7 1.518
O6: C5 1.208
C7: C5 1.518, C8 1.522, H20 1.085, H21 1.088
C8: C7 1.522, O9 1.215, C10 1.487
O9: C8 1.215
C10: C8 1.487, C11 1.397, C16 1.398
C11: C10 1.397, C12 1.390, H22 1.080
C12: C11 1.390, C13 1.388, H23 1.078
C13: C12 1.388, Cl14 1.726, C15 1.392
Cl14: C13 1.726
C15: C13 1.392, C16 1.384, H24 1.080
C16: C10 1.398, C15 1.384, H25 1.081

Double bonds: O1=C2, C5=O6, C8=O9
Aromatic bonds: C10:C11, C10:C16, C11:C12, C12:C13, C13:C15, C15:C16

SMILES: O=C(O)CC(=O)CC(=O)c1ccc(Cl)cc1

Positions:
N1 1.174 -0.473 2.861
C2 0.645 -0.145 1.888
C3 -0.032 0.260 0.651
C4 0.810 1.270 -0.118
F5 1.968 0.657 -0.555
C6 -0.326 -0.992 -0.166
N7 -1.217 -0.691 -1.333
O8 -1.932 0.298 -1.271
O9 -1.182 -1.484 -2.255
H10 -0.972 0.742 0.919
H11 1.085 2.105 0.520
H12 0.262 1.626 -0.988
H13 0.575 -1.436 -0.577
H14 -0.859 -1.735 0.422

Bonds of each atom but hydrogen, with their lengths:
N1: C2 1.155
C2: N1 1.155, C3 1.467
C3: C2 1.467, C4 1.523, C6 1.524, H10 1.090
C4: C3 1.523, F5 1.381, H11 1.086, H12 1.088
F5: C4 1.381
C6: C3 1.524, N7 1.499, H13 1.085, H14 1.087
N7: C6 1.499, O8 1.222, O9 1.217
O8: N7 1.222
O9: N7 1.217

Double bond: N7=O8
Triple bond: N1#C2

C3 [C@@H]: H10, C4, C6 clockwise seen from C2

SMILES: N#C[C@@H](CF)C[N+](=O)[O-]

Positions:
C1 1.868 1.797 -0.369
C2 0.601 1.420 -0.214
C3 0.161 -0.011 -0.174
C4 -0.515 -0.361 1.145
C5 -0.939 -1.819 1.222
N6 -0.773 -0.286 -1.265
C7 -0.794 0.017 -2.431
O8 -0.934 0.241 -3.571
H9 2.148 2.840 -0.382
H10 2.659 1.067 -0.484
H11 -0.185 2.159 -0.106
H12 1.032 -0.658 -0.310
H13 -1.379 0.293 1.273
H14 0.188 -0.126 1.945
H15 -0.077 -2.480 1.126
H16 -1.420 -2.033 2.174
H17 -1.639 -2.058 0.423

Bonds of each atom but hydrogen, with their lengths:
C1: C2 1.331, H9 1.080, H10 1.082
C2: C1 1.331, C3 1.498, H11 1.084
C3: C2 1.498, C4 1.523, N6 1.462, H12 1.094
C4: C3 1.523, C5 1.520, H13 1.091, H14 1.091
C5: C4 1.520, H15 1.090, H16 1.088, H17 1.089
N6: C3 1.462, C7 1.205
C7: N6 1.205, O8 1.170
O8: C7 1.170

Double bonds: C1=C2, N6=C7, C7=O8

C3 [C@@H]: H12, C4, N6 clockwise seen from C2

SMILES: C=C[C@@H](CC)N=C=O

Positions:
N1 3.359 1.515 3.079
C2 2.788 1.156 1.856
C3 3.372 0.162 1.065
C4 2.771 -0.241 -0.117
C5 1.575 0.332 -0.552
C6 0.923 -0.102 -1.834
S7 0.596 -1.884 -1.927
C8 -0.478 -2.061 -0.480
C9 -1.752 -1.267 -0.567
C10 -2.076 -0.347 0.426
C11 -3.253 0.397 0.362
C12 -4.093 0.202 -0.715
F13 -5.230 0.915 -0.793
C14 -3.806 -0.705 -1.722
C15 -2.629 -1.435 -1.641
C16 0.997 1.317 0.243
C17 1.590 1.728 1.431
H18 3.118 2.440 3.393
H19 4.353 1.361 3.132
H20 4.298 -0.298 1.385
H21 3.229 -1.023 -0.708
H22 -0.013 0.437 -1.984
H23 1.563 0.097 -2.693
H24 0.084 -1.782 0.411
H25 -0.684 -3.131 -0.423
H26 -1.401 -0.203 1.260
H27 -3.516 1.114 1.126
H28 -4.494 -0.826 -2.546
H29 -2.374 -2.132 -2.427
H30 0.065 1.772 -0.069
H31 1.120 2.494 2.034

Bonds of each atom but hydrogen, with their lengths:
N1: C2 1.397, H18 1.006, H19 1.007
C2: N1 1.397, C3 1.398, C17 1.394
C3: C2 1.398, C4 1.386, H20 1.082
C4: C3 1.386, C5 1.396, H21 1.082
C5: C4 1.396, C6 1.502, C16 1.392
C6: C5 1.502, S7 1.814, H22 1.090, H23 1.090
S7: C6 1.814, C8 1.811
C8: S7 1.811, C9 1.504, H24 1.090, H25 1.091
C9: C8 1.504, C10 1.392, C15 1.397
C10: C9 1.392, C11 1.394, H26 1.083
C11: C10 1.394, C12 1.380, H27 1.080
C12: C11 1.380, F13 1.344, C14 1.385
F13: C12 1.344
C14: C12 1.385, C15 1.387, H28 1.080
C15: C9 1.397, C14 1.387, H29 1.081
C16: C5 1.392, C17 1.390, H30 1.083
C17: C2 1.394, C16 1.390, H31 1.082

Aromatic bonds: C2:C3, C2:C17, C3:C4, C4:C5, C5:C16, C9:C10, C9:C15, C10:C11, C11:C12, C12:C14, C14:C15, C16:C17

SMILES: Nc1ccc(CSCc2ccc(F)cc2)cc1

Positions:
C1 -2.399 -1.265 -2.825
S2 -0.665 -1.396 -3.259
O3 -0.063 -0.059 -3.030
C4 -0.183 -2.442 -1.840
O5 -0.600 -1.956 -0.597
C6 0.101 -0.878 -0.127
C7 -0.173 -0.369 1.076
C8 0.523 0.796 1.620
C9 0.568 1.009 2.998
C10 1.243 2.115 3.498
N11 1.866 3.016 2.735
C12 1.811 2.814 1.414
C13 1.159 1.746 0.816
H14 -2.482 -0.848 -1.825
H15 -2.846 -0.598 -3.557
H16 -2.860 -2.250 -2.883
H17 0.904 -2.522 -1.905
H18 -0.639 -3.419 -1.987
H19 0.854 -0.481 -0.793
H20 -0.926 -0.847 1.690
H21 0.087 0.318 3.676
H22 1.285 2.287 4.566
H23 2.305 3.556 0.802
H24 1.127 1.675 -0.263

Bonds of each atom but hydrogen, with their lengths:
C1: S2 1.792, H14 1.087, H15 1.087, H16 1.089
S2: C1 1.792, O3 1.484, C4 1.828
O3: S2 1.484
C4: S2 1.828, O5 1.398, H17 1.092, H18 1.088
O5: C4 1.398, C6 1.369
C6: O5 1.369, C7 1.335, H19 1.081
C7: C6 1.335, C8 1.462, H20 1.083
C8: C7 1.462, C9 1.395, C13 1.398
C9: C8 1.395, C10 1.389, H21 1.081
C10: C9 1.389, N11 1.335, H22 1.083
N11: C10 1.335, C12 1.337
C12: N11 1.337, C13 1.387, H23 1.081
C13: C8 1.398, C12 1.387, H24 1.082

Double bonds: S2=O3, C6=C7
Aromatic bonds: C8:C9, C8:C13, C9:C10, C10:N11, N11:C12, C12:C13

C6=C7 E: O5 and C8 on opposite sides

SMILES: C[S@@](=O)CO/C=C/c1ccncc1

Positions:
N1 -4.228 0.482 -1.314
C2 -3.273 -0.024 -0.906
C3 -2.049 -0.637 -0.393
C4 -0.905 0.369 -0.354
C5 0.352 -0.260 0.174
O6 0.437 -1.415 0.528
C7 1.587 0.640 0.257
O8 1.536 1.792 -0.091
C9 2.830 -0.028 0.797
F10 3.860 0.867 0.843
H11 -2.243 -1.032 0.603
H12 -1.789 -1.486 -1.022
H13 -1.148 1.232 0.268
H14 -0.696 0.780 -1.344
H15 2.633 -0.415 1.797
H16 3.100 -0.868 0.156

Bonds of each atom but hydrogen, with their lengths:
N1: C2 1.155
C2: N1 1.155, C3 1.462
C3: C2 1.462, C4 1.524, H11 1.089, H12 1.088
C4: C3 1.524, C5 1.501, H13 1.091, H14 1.092
C5: C4 1.501, O6 1.211, C7 1.530
O6: C5 1.211
C7: C5 1.530, O8 1.204, C9 1.511
O8: C7 1.204
C9: C7 1.511, F10 1.365, H15 1.090, H16 1.091
F10: C9 1.365

Double bonds: C5=O6, C7=O8
Triple bond: N1#C2

SMILES: N#CCCC(=O)C(=O)CF

Positions:
C1 -0.194 1.520 -4.349
O2 0.411 1.340 -3.065
C3 -0.223 0.458 -2.276
O4 -1.219 -0.133 -2.615
C5 0.436 0.301 -0.953
C6 1.579 1.016 -0.604
C7 2.145 0.817 0.650
C8 1.578 -0.085 1.541
C9 0.434 -0.813 1.203
C10 -0.207 -1.749 2.186
B11 -1.427 -1.119 2.976
O12 -2.007 0.067 2.640
O13 -1.926 -1.808 4.038
C14 -0.129 -0.604 -0.054
H15 -0.217 0.579 -4.891
H16 -1.208 1.891 -4.238
H17 0.428 2.245 -4.863
H18 2.014 1.711 -1.306
H19 3.033 1.364 0.931
H20 2.030 -0.234 2.514
H21 -0.580 -2.637 1.669
H22 0.527 -2.111 2.908
H23 -1.588 0.483 1.883
H24 -2.673 -1.355 4.434
H25 -1.012 -1.149 -0.362

Bonds of each atom but hydrogen, with their lengths:
C1: O2 1.431, H15 1.086, H16 1.085, H17 1.085
O2: C1 1.431, C3 1.343
C3: O2 1.343, O4 1.207, C5 1.486
O4: C3 1.207
C5: C3 1.486, C6 1.393, C14 1.395
C6: C5 1.393, C7 1.390, H18 1.079
C7: C6 1.390, C8 1.389, H19 1.080
C8: C7 1.389, C9 1.397, H20 1.083
C9: C8 1.397, C10 1.501, C14 1.393
C10: C9 1.501, B11 1.584, H21 1.093, H22 1.091
B11: C10 1.584, O12 1.362, O13 1.361
O12: B11 1.362, H23 0.960
O13: B11 1.361, H24 0.959
C14: C5 1.395, C9 1.393, H25 1.082

Double bond: C3=O4
Aromatic bonds: C5:C6, C5:C14, C6:C7, C7:C8, C8:C9, C9:C14

SMILES: COC(=O)c1cccc(CB(O)O)c1